Bond lengths and angles (computed, isolated molecules, atoms numbered as in the SMILES, hydrogens last)

C=CN(O[C@@H](C)N)[C@H](NN)Oc1ncno1:

bond,length (Å)
C1=C2,1.332
C2-N3,1.405
N3-O4,1.405
O4-C5,1.459
C5-C6,1.508
C5-N7,1.424
N3-C8,1.442
C8-N9,1.407
N9-N10,1.417
C8-O11,1.474
O11-C12,1.315
C12:N13,1.299
N13:C14,1.373
C14:N15,1.300
N15:O16,1.416
O16:C12,1.327
C1-H17,1.078
C1-H18,1.078
C2-H19,1.083
C5-H20,1.091
C6-H21,1.086
C6-H22,1.090
C6-H23,1.087
N7-H24,1.012
N7-H25,1.011
C8-H26,1.087
N9-H27,1.010
N10-H28,1.010
N10-H29,1.014
C14-H30,1.076

angle,value (degrees)
C1-C2-N3,125.9
C2-N3-O4,112.8
C2-N3-C8,116.0
O4-N3-C8,108.6
N3-O4-C5,108.3
O4-C5-C6,104.1
O4-C5-N7,114.1
C6-C5-N7,111.7
N3-C8-N9,114.4
N3-C8-O11,106.0
N9-C8-O11,109.0
C8-N9-N10,115.7
C8-O11-C12,114.8
O11-C12-N13,129.5

C=CN(O/C=C/F)[C@@H]1CC[C@@H]1S:

bond,length (Å)
C1=C2,1.332
C2-N3,1.410
N3-O4,1.430
O4-C5,1.367
C5=C6,1.328
C6-F7,1.349
N3-C8,1.448
C8-C9,1.536
C9-C10,1.546
C10-C11,1.550
C11-S12,1.804
C11-C8,1.545
C1-H13,1.078
C1-H14,1.078
C2-H15,1.081
C5-H16,1.079
C6-H17,1.076
C8-H18,1.096
C9-H19,1.088
C9-H20,1.086
C10-H21,1.087
C10-H22,1.088
C11-H23,1.085
S12-H24,1.339

angle,value (degrees)
C1-C2-N3,126.4
C2-N3-O4,110.7
C2-N3-C8,113.6
O4-N3-C8,105.3
N3-O4-C5,111.7
O4-C5-C6,126.6
C5-C6-F7,118.5
N3-C8-C9,117.9
N3-C8-C11,119.2
C9-C8-C11,89.3
C8-C9-C10,87.3
C9-C10-C11,88.7
C10-C11-S12,108.4
C10-C11-C8,86.8

C=CN(O/C=C/F)[C@@H]1CC[C@H]1S:

bond,length (Å)
C1=C2,1.332
C2-N3,1.408
N3-O4,1.424
O4-C5,1.368
C5=C6,1.328
C6-F7,1.349
N3-C8,1.449
C8-C9,1.535
C9-C10,1.548
C10-C11,1.543
C11-S12,1.801
C11-C8,1.544
C1-H13,1.078
C1-H14,1.078
C2-H15,1.082
C5-H16,1.079
C6-H17,1.075
C8-H18,1.090
C9-H19,1.088
C9-H20,1.086
C10-H21,1.089
C10-H22,1.086
C11-H23,1.087
S12-H24,1.338

angle,value (degrees)
C1-C2-N3,126.5
C2-N3-O4,109.9
C2-N3-C8,114.3
O4-N3-C8,108.3
N3-O4-C5,111.2
O4-C5-C6,126.8
C5-C6-F7,118.3
N3-C8-C9,119.0
N3-C8-C11,120.7
C9-C8-C11,88.7
C8-C9-C10,87.6
C9-C10-C11,88.3
C10-C11-S12,115.9
C10-C11-C8,87.5

C=CN(O/C=C\F)[C@@H]1CC[C@@H]1S:

bond,length (Å)
C1=C2,1.332
C2-N3,1.412
N3-O4,1.430
O4-C5,1.367
C5=C6,1.327
C6-F7,1.342
N3-C8,1.446
C8-C9,1.537
C9-C10,1.546
C10-C11,1.548
C11-S12,1.802
C11-C8,1.550
C1-H13,1.078
C1-H14,1.078
C2-H15,1.082
C5-H16,1.078
C6-H17,1.077
C8-H18,1.095
C9-H19,1.089
C9-H20,1.086
C10-H21,1.089
C10-H22,1.086
C11-H23,1.087
S12-H24,1.338

angle,value (degrees)
C1-C2-N3,126.2
C2-N3-O4,110.0
C2-N3-C8,113.7
O4-N3-C8,105.6
N3-O4-C5,109.3
O4-C5-C6,121.2
C5-C6-F7,122.0
N3-C8-C9,117.0
N3-C8-C11,118.5
C9-C8-C11,89.1
C8-C9-C10,88.0
C9-C10-C11,88.8
C10-C11-S12,115.3
C10-C11-C8,87.4

C=CN(O/C=C\F)[C@@H]1CC[C@H]1S:

bond,length (Å)
C1=C2,1.331
C2-N3,1.411
N3-O4,1.429
O4-C5,1.364
C5=C6,1.328
C6-F7,1.342
N3-C8,1.452
C8-C9,1.535
C9-C10,1.546
C10-C11,1.542
C11-S12,1.797
C11-C8,1.542
C1-H13,1.078
C1-H14,1.078
C2-H15,1.082
C5-H16,1.078
C6-H17,1.076
C8-H18,1.095
C9-H19,1.085
C9-H20,1.089
C10-H21,1.089
C10-H22,1.086
C11-H23,1.091
S12-H24,1.338

angle,value (degrees)
C1-C2-N3,126.1
C2-N3-O4,109.7
C2-N3-C8,113.9
O4-N3-C8,106.3
N3-O4-C5,109.8
O4-C5-C6,121.6
C5-C6-F7,121.8
N3-C8-C9,116.7
N3-C8-C11,116.2
C9-C8-C11,88.1
C8-C9-C10,88.2
C9-C10-C11,87.7
C10-C11-S12,120.8
C10-C11-C8,88.0